## Geometry and vibrations (computed, gas phase, Å, at the energy minimum)

### CC(=O)O[C@@H]1C[C@@H]1/C=C\CCO, C9H14O3

26
C9H14O3
H -0.3250 -2.3379 -0.8583
H -3.4640 -1.6002 1.3890
C 0.5172 1.7297 -1.6068
C -1.8188 -1.0310 0.1159
H -0.8372 -2.1505 2.1968
C 0.9996 1.6207 -3.0204
H -1.8171 -0.0039 0.4776
H 1.3393 0.6017 -3.1982
H -0.0514 0.3017 1.9298
H -2.5222 -2.9636 0.7793
H 1.8438 2.2860 -3.1832
H -2.4310 -1.0550 -0.7878
H 2.2176 1.2585 2.5254
O -1.7486 -1.9138 2.3904
O -0.6209 1.9046 -1.2618
C 0.7268 0.2518 1.1820
H 2.9333 0.3924 1.0825
H 1.6483 -1.3255 -0.0368
C -0.4263 -1.4751 -0.2084
H 0.6409 2.4711 0.9394
O 1.5468 1.5998 -0.7368
C -2.4559 -1.9397 1.1617
H 0.1880 1.8616 -3.6971
C 1.1555 1.5791 0.6173
C 0.6921 -0.9194 0.2732
C 2.0693 0.8571 1.5353

Harmonic vibrations (cm^-1): 28, 47, 55, 69, 87, 110, 148, 183, 220, 288, 316, 363, 385, 413, 433, 499, 559, 601, 634, 680, 775, 802, 830, 846, 873, 910, 932, 987, 993, 1013, 1042, 1052, 1070, 1080, 1084, 1098, 1129, 1158, 1179, 1209, 1232, 1241, 1274, 1285, 1341, 1357, 1383, 1398, 1416, 1426, 1453, 1480, 1488, 1491, 1494, 1519, 1696, 1807, 3006, 3051, 3065, 3106, 3114, 3140, 3141, 3148, 3162, 3182, 3182, 3197, 3245, 3803
Zero-point energy: 577 kJ/mol
Entropy at 298.15 K (vibrations below 60 cm^-1 counted as 60): 482.8 J/(mol K)
Rotational constants (GHz): 1.440, 0.583, 0.479

### CC(=O)O[C@@H]1C[C@H]1/C=C/CCO, C9H14O3

26
C9H14O3
H 3.4333 -1.4753 0.8958
H -1.3716 3.6530 2.6865
H -1.3945 -0.8771 0.7074
H 2.2897 -2.1323 -1.8547
H 0.2572 -0.8674 -1.9327
C -1.3561 2.2230 1.1209
H 2.5033 -3.2814 -0.5291
H -2.8608 3.6188 1.7025
C -2.4175 -0.3568 -1.1818
C 0.9605 -1.8305 -0.2162
O -2.2325 1.5795 0.3131
C -1.6212 0.7904 -0.6842
C 3.4016 -1.3647 -0.1934
O 3.2560 -0.0061 -0.5560
C -1.1910 -0.5969 -0.3175
C 2.2886 -2.2374 -0.7690
C 0.0583 -1.1167 -0.8937
H 0.7643 -2.0702 0.8255
H -2.3551 -0.5958 -2.2329
H 4.3651 -1.6793 -0.5893
H -0.9978 1.3543 -1.3626
H -2.5538 2.3396 2.8672
C -2.0791 3.0206 2.1630
H -3.3778 -0.5223 -0.7188
H 2.3943 0.2913 -0.2487
O -0.1632 2.1396 0.9987

Harmonic vibrations (cm^-1): 22, 37, 42, 67, 75, 114, 137, 173, 199, 291, 314, 351, 380, 387, 415, 460, 495, 530, 608, 658, 801, 824, 854, 875, 914, 923, 939, 984, 1000, 1018, 1035, 1060, 1072, 1084, 1094, 1102, 1124, 1173, 1190, 1216, 1231, 1249, 1272, 1290, 1329, 1348, 1378, 1387, 1410, 1427, 1437, 1480, 1481, 1488, 1502, 1518, 1722, 1807, 3004, 3036, 3067, 3091, 3105, 3128, 3133, 3143, 3150, 3171, 3183, 3185, 3248, 3796
Zero-point energy: 576 kJ/mol
Entropy at 298.15 K (vibrations below 60 cm^-1 counted as 60): 490.1 J/(mol K)
Rotational constants (GHz): 1.426, 0.463, 0.375

### CC(=O)O[C@@H]1C[C@H]1/C=C\CCO, C9H14O3

26
C9H14O3
C -1.6977 -1.0627 -1.7729
O -2.2539 -0.4143 0.5325
O -1.1846 1.3720 1.3789
H 0.0468 -1.1458 -0.4228
C -0.4260 -0.5053 -1.1531
C 0.4498 0.4138 -1.8969
H 3.4678 -0.1542 1.1888
C 2.7195 0.3777 0.6026
H -1.9771 -2.0640 -1.4838
H 3.6286 -0.3478 -1.1913
C -1.7771 -0.0097 -0.7341
C -2.2932 -0.1529 2.8711
H 2.2810 1.2914 -2.3194
H -1.9374 -0.7817 -2.7876
C 1.7722 0.5346 -1.7338
H -2.0610 0.9967 -1.0032
H -2.2680 0.6445 3.6051
C 2.6199 -0.2579 -0.7833
C -1.8452 0.3782 1.5462
H 2.2313 -1.2695 -0.6602
H -1.5963 -0.9339 3.1731
H -0.0435 1.0631 -2.6134
H -3.2852 -0.5889 2.8002
H 0.8738 0.9180 1.0057
H 3.0414 1.4197 0.5162
O 1.5141 0.2793 1.3353

Harmonic vibrations (cm^-1): 41, 66, 67, 76, 93, 126, 148, 190, 210, 290, 319, 354, 404, 430, 462, 467, 562, 578, 607, 662, 747, 822, 830, 854, 912, 924, 938, 991, 1002, 1022, 1037, 1057, 1072, 1077, 1088, 1098, 1104, 1162, 1182, 1210, 1238, 1259, 1282, 1289, 1324, 1354, 1393, 1405, 1409, 1419, 1461, 1481, 1488, 1490, 1502, 1512, 1706, 1795, 3018, 3041, 3066, 3089, 3095, 3136, 3145, 3149, 3163, 3183, 3189, 3195, 3246, 3789
Zero-point energy: 578 kJ/mol
Entropy at 298.15 K (vibrations below 60 cm^-1 counted as 60): 478.2 J/(mol K)
Rotational constants (GHz): 1.240, 0.694, 0.498

### COCN[C@@H](C(=O)O)c1ccc(Cl)cc1, C10H12ClNO3

27
C10H12ClNO3
H 1.5032 0.8089 -0.3297
C -2.4242 0.2088 -0.6591
H -2.5319 -0.6015 -1.3677
H 3.3185 -0.4790 0.6303
C -0.0398 -0.5193 -0.2928
H -0.1598 1.5826 1.4475
H 4.3998 -0.7552 -0.7648
H 4.0734 -2.0610 0.3932
H 2.7089 -0.0511 -2.1325
C -3.3555 2.0910 0.4893
H -2.0655 3.1041 1.8676
O 2.5546 -1.6857 -0.8854
C -2.1561 2.2940 1.1596
O 1.1994 -0.6292 1.7777
H -4.4440 0.9102 -0.9272
H 1.3895 -1.2080 -2.4354
C 0.4144 -1.1401 1.0199
H -0.3779 -1.3249 -0.9439
N 1.0263 0.1909 -0.9741
Cl -4.6924 3.1470 0.7962
H 0.0917 -2.5926 2.1445
C 3.6423 -1.2052 -0.1170
C 1.9434 -0.6752 -1.6646
C -3.5021 1.0531 -0.4192
C -1.0894 1.4399 0.9123
O -0.2145 -2.2965 1.2775
C -1.2120 0.3941 -0.0022

Harmonic vibrations (cm^-1): 20, 34, 51, 69, 115, 127, 157, 164, 174, 213, 255, 293, 344, 356, 383, 413, 457, 473, 528, 584, 593, 635, 663, 693, 724, 751, 771, 838, 845, 885, 926, 948, 967, 985, 1012, 1037, 1108, 1120, 1123, 1156, 1165, 1182, 1189, 1200, 1220, 1242, 1276, 1303, 1322, 1343, 1369, 1405, 1419, 1442, 1480, 1499, 1502, 1512, 1523, 1532, 1623, 1646, 1806, 3010, 3036, 3083, 3090, 3111, 3145, 3184, 3185, 3212, 3214, 3534, 3764
Zero-point energy: 561 kJ/mol
Entropy at 298.15 K (vibrations below 60 cm^-1 counted as 60): 511.9 J/(mol K)
Rotational constants (GHz): 1.399, 0.229, 0.224

### C(=C/C1CCC1)/c1cc2ccnnc2c2c1CCC2, C17H18N2

37
C17H18N2
H -2.4929 -1.9035 0.3377
C -1.0543 -2.3262 -2.6813
C -0.2641 0.0760 2.7878
H -1.1590 1.7375 0.7524
C 1.8074 -0.1885 -1.1853
C 2.9637 0.4712 -1.6277
C -0.1195 -1.5369 -1.8102
C 0.2216 -0.8851 0.5198
C -1.7729 -2.3686 -0.3350
C 1.3746 -0.2235 0.1629
H -2.8315 -3.4124 -1.9608
C -2.2935 -2.4844 -1.7802
C 3.2564 0.4207 -2.9666
H 3.6032 1.0023 -0.9353
H 0.1399 4.1498 2.1333
N 2.4959 -0.2300 -3.8845
C -0.2932 2.2156 1.2112
H -1.8503 2.1702 3.3614
H -0.6142 -1.9023 2.2481
H 1.1086 1.7179 2.8021
H -0.5007 2.9335 4.2288
H -1.5749 4.0150 1.7061
H -1.2659 -1.8284 -3.6249
H -2.9797 -1.6596 -1.9741
C -0.8339 2.5528 3.2656
C -0.2437 -0.9396 1.9131
H -0.6066 -0.1502 3.7931
H -1.5310 -3.3509 0.0819
H -0.6046 -3.2917 -2.9257
H 4.1291 0.9065 -3.3777
C -0.6968 3.4610 2.0276
H 1.9722 0.2721 0.9172
C 1.0582 -0.8494 -2.1897
N 1.4172 -0.8551 -3.5028
H 0.4854 2.3270 0.4616
C 0.0642 1.5133 2.5481
C -0.5140 -1.5561 -0.4981

Harmonic vibrations (cm^-1): 22, 46, 57, 98, 115, 133, 147, 177, 183, 219, 248, 273, 284, 344, 424, 431, 445, 482, 524, 536, 548, 599, 608, 638, 649, 674, 715, 749, 762, 782, 813, 813, 843, 857, 886, 907, 908, 914, 931, 943, 944, 961, 981, 986, 994, 1023, 1038, 1054, 1056, 1066, 1097, 1123, 1132, 1141, 1159, 1196, 1201, 1209, 1230, 1240, 1244, 1250, 1260, 1265, 1275, 1287, 1296, 1312, 1327, 1339, 1350, 1354, 1413, 1427, 1441, 1478, 1481, 1488, 1490, 1490, 1511, 1515, 1523, 1588, 1618, 1662, 1684, 3023, 3024, 3039, 3057, 3058, 3064, 3068, 3088, 3110, 3116, 3120, 3125, 3129, 3136, 3154, 3178, 3182, 3208
Zero-point energy: 818 kJ/mol
Entropy at 298.15 K (vibrations below 60 cm^-1 counted as 60): 526.1 J/(mol K)
Rotational constants (GHz): 0.539, 0.283, 0.210

### F/C=C/C=C/C1CC1, C7H9F

17
C7H9F
H 1.9183 0.3522 -1.6977
C -0.7531 0.3028 0.4754
F -3.5581 2.4772 1.4153
H 3.1239 -0.9763 -1.3611
H 1.0675 0.8369 1.3490
H 1.2299 -2.6436 -1.2958
H -1.2779 -0.3887 -0.1742
C -1.5374 1.3607 1.0841
C 2.1183 -0.6042 -1.2387
H 0.0587 -1.3016 -1.6586
H 1.9769 -1.4923 0.7616
C 1.4056 -0.8976 0.0604
H -1.0519 2.0601 1.7528
C 0.9894 -1.5964 -1.1991
C 0.5614 0.1457 0.6816
C -2.8393 1.4977 0.8457
H -3.4320 0.8674 0.1992

Harmonic vibrations (cm^-1): 66, 100, 113, 178, 248, 315, 390, 439, 477, 616, 781, 805, 824, 839, 868, 923, 927, 997, 1020, 1050, 1081, 1114, 1133, 1142, 1184, 1204, 1230, 1246, 1320, 1333, 1355, 1411, 1472, 1515, 1675, 1722, 3134, 3146, 3151, 3155, 3158, 3184, 3214, 3234, 3247
Zero-point energy: 369 kJ/mol
Entropy at 298.15 K (vibrations below 60 cm^-1 counted as 60): 377.5 J/(mol K)
Rotational constants (GHz): 8.483, 0.682, 0.661